**Geometry and vibrations (computed, isolated molecules, Å, at the energy minimum)**

N#C[C@H](CBr)c1ccccc1, C9H8BrN

Harmonic vibrations (cm^-1): 29, 70, 82, 118, 181, 208, 262, 326, 409, 441, 505, 558, 621, 627, 687, 713, 775, 800, 860, 864, 935, 983, 991, 1011, 1020, 1051, 1080, 1106, 1162, 1176, 1204, 1215, 1244, 1294, 1330, 1355, 1376, 1480, 1490, 1533, 1635, 1652, 2298, 3071, 3105, 3170, 3177, 3182, 3192, 3202, 3212
Zero-point energy: 383.2 kJ/mol
Entropy at 298.15 K (vibrations below 60 cm^-1 counted as 60): 429.5 J/(mol K)
Rotational constants (GHz): 1.762, 0.376, 0.331

19
N#C[C@H](CBr)c1ccccc1
H -1.8791 -2.6862 -0.4956
N -2.3261 2.6073 -0.6551
C -0.1764 -2.6327 0.8102
H 1.9181 1.2494 -1.0284
C 0.9747 1.7335 -1.2568
C -0.1065 0.1000 0.2598
Br 1.3764 3.5945 -1.6159
H 1.5269 -2.2616 2.0647
C -1.1160 -2.0684 -0.0448
C -1.0821 -0.7057 -0.3210
H -0.2059 -3.6910 1.0255
H 1.5880 0.1567 1.5775
H 0.4239 2.1093 0.7786
H -1.8230 -0.2673 -0.9766
C 0.0132 1.5738 -0.0786
H 0.5529 1.3175 -2.1662
C 0.7982 -1.8300 1.3936
C -1.2898 2.1695 -0.3896
C 0.8325 -0.4686 1.1186

Clc1ncccc1S[C@H]1CSc2cnncc21, C11H8ClN3S2

Harmonic vibrations (cm^-1): 21, 48, 67, 91, 102, 145, 175, 198, 264, 269, 337, 346, 368, 423, 438, 467, 486, 492, 508, 532, 537, 642, 660, 664, 744, 755, 758, 779, 786, 814, 879, 917, 933, 955, 973, 1002, 1011, 1020, 1053, 1080, 1118, 1144, 1155, 1173, 1176, 1201, 1230, 1245, 1255, 1275, 1292, 1301, 1350, 1418, 1466, 1475, 1481, 1576, 1596, 1596, 1606, 3066, 3084, 3153, 3182, 3188, 3194, 3202, 3219
Zero-point energy: 455.5 kJ/mol
Entropy at 298.15 K (vibrations below 60 cm^-1 counted as 60): 501.1 J/(mol K)
Rotational constants (GHz): 0.562, 0.343, 0.300

25
Clc1ncccc1S[C@H]1CSc2cnncc21
H -1.7204 0.5545 3.0909
H -2.7251 1.1565 1.0485
C 0.1697 -0.6172 -1.7460
H -1.8264 -1.0666 2.3623
N 0.5189 3.1123 -0.7478
N 1.6736 2.7495 -0.1833
C -0.1900 -2.4821 -0.3119
C 0.5481 1.1104 1.1426
C -1.7995 0.5931 0.9289
H -1.4959 2.8140 -0.9159
C -0.6031 2.4834 -0.4007
H 2.0710 -0.6715 -2.7583
H 2.6738 1.5616 1.1438
C -0.6453 1.4630 0.5415
S 0.4164 -0.1875 2.2975
C -0.6598 -1.2648 -0.8328
Cl -1.1515 -3.3778 0.8143
H -0.1598 0.3100 -2.1930
C -1.4062 -0.0713 2.2565
C 1.6988 1.7884 0.7350
C 1.4055 -1.1638 -2.0652
N 0.9714 -3.0231 -0.6161
H 2.7080 -2.8364 -1.6925
C 1.7597 -2.3650 -1.4735
S -2.2320 -0.5697 -0.4248

CCc1cccc(SC[C@H]2CCC[C@H]3CCC[C@H]3[C@H]2C(=O)O)c1, C20H28O2S

Harmonic vibrations (cm^-1): 10, 27, 29, 38, 55, 65, 92, 99, 144, 160, 174, 179, 188, 207, 238, 249, 255, 292, 299, 308, 322, 351, 379, 396, 404, 413, 425, 444, 477, 504, 531, 537, 548, 554, 597, 615, 687, 694, 703, 712, 744, 760, 762, 811, 835, 843, 854, 867, 871, 889, 901, 915, 920, 926, 940, 976, 993, 994, 1008, 1014, 1015, 1032, 1052, 1070, 1078, 1091, 1093, 1105, 1110, 1117, 1126, 1134, 1146, 1170, 1177, 1186, 1206, 1208, 1221, 1228, 1251, 1261, 1272, 1282, 1296, 1299, 1304, 1306, 1314, 1334, 1341, 1343, 1349, 1354, 1361, 1369, 1373, 1374, 1385, 1392, 1400, 1406, 1414, 1432, 1453, 1464, 1488, 1490, 1492, 1494, 1498, 1507, 1507, 1513, 1513, 1517, 1617, 1642, 1802, 2995, 3011, 3014, 3022, 3028, 3030, 3031, 3032, 3037, 3041, 3045, 3056, 3057, 3062, 3062, 3064, 3091, 3094, 3098, 3110, 3116, 3121, 3136, 3170, 3186, 3201, 3204, 3755
Zero-point energy: 1171.5 kJ/mol
Entropy at 298.15 K (vibrations below 60 cm^-1 counted as 60): 645.4 J/(mol K)
Rotational constants (GHz): 0.358, 0.171, 0.161

51
CCc1cccc(SC[C@H]2CCC[C@H]3CCC[C@H]3[C@H]2C(=O)O)c1
C -2.5126 1.0190 -2.6552
H -1.6537 0.4594 -4.5107
H 2.6809 -2.0185 1.2328
C 0.8116 -1.0635 -0.4528
C -2.3717 2.4985 -0.2762
H -0.3432 0.5414 0.1641
H 4.7793 0.4523 1.8939
H -3.7353 -1.4776 -3.3712
H 2.1365 1.2116 -0.7319
H 3.5322 2.5695 1.6049
C 1.4516 0.7013 1.2680
H -2.7721 -1.7004 -4.8268
H -2.0574 2.8779 -3.6295
H -2.9728 -0.6457 -1.3826
H 1.5340 2.5985 0.1717
C -2.7373 0.4074 -1.4272
C -2.2307 2.3894 -2.6790
C 3.8937 0.4725 1.2583
H -2.2977 3.0561 0.6471
H 3.5369 -1.7700 2.7327
C -2.5774 0.2629 -3.9615
H 0.2955 -2.8741 1.3520
H -0.5934 -2.7166 2.8484
C -2.1713 3.1234 -1.5045
H 4.1998 2.2522 0.0041
C 2.6403 -0.0016 2.0041
H 4.0707 -0.1826 0.4029
H 1.6997 -3.0441 3.3839
C 2.6180 -1.5145 2.1979
H -1.9918 -1.6952 -3.2445
C 3.5246 1.8674 0.7672
H 2.6754 0.4361 3.0077
O 1.9406 -1.1961 -0.8500
C 0.3389 -0.1571 0.6604
C 1.4342 -2.0600 2.9925
O -0.2091 -1.7416 -1.0347
H -3.3798 0.6909 -4.5670
H 0.2021 -2.2697 -1.7319
C -2.7816 -1.2389 -3.8410
S -2.9728 0.3935 1.3383
H -1.9517 4.1814 -1.5380
C -1.9557 -1.1097 1.3442
H -2.0544 -1.6285 0.3941
C 0.1334 -2.2107 2.2076
C 2.0992 1.6698 0.2559
H -0.5087 -0.2192 2.6000
H 1.2549 -1.4212 3.8637
H 0.9326 1.3104 2.0123
C -2.6541 1.1363 -0.2371
C -0.4913 -0.8952 1.7393
H -2.4386 -1.7269 2.1033

CCCC(=O)c1cccc(N(C)C)c1, C12H17NO

Harmonic vibrations (cm^-1): 25, 55, 79, 91, 101, 128, 163, 169, 174, 219, 251, 273, 290, 316, 369, 415, 423, 470, 516, 521, 556, 631, 662, 698, 749, 753, 789, 844, 878, 892, 916, 920, 977, 984, 1008, 1062, 1068, 1086, 1111, 1122, 1134, 1138, 1158, 1186, 1200, 1237, 1256, 1271, 1331, 1334, 1338, 1356, 1383, 1408, 1419, 1450, 1464, 1476, 1490, 1498, 1498, 1504, 1509, 1516, 1519, 1533, 1540, 1626, 1651, 1740, 2983, 2991, 3022, 3032, 3058, 3059, 3088, 3089, 3095, 3113, 3116, 3136, 3144, 3186, 3214, 3223, 3231
Zero-point energy: 704.0 kJ/mol
Entropy at 298.15 K (vibrations below 60 cm^-1 counted as 60): 507.4 J/(mol K)
Rotational constants (GHz): 1.712, 0.305, 0.261

31
CCCC(=O)c1cccc(N(C)C)c1
C 0.2646 2.6333 1.0052
C -1.9082 -1.1344 1.1137
O 1.6290 1.5386 -0.6073
C -1.4922 -2.2160 0.3519
H -0.7780 2.8731 0.7763
H -1.5624 0.9049 1.6791
C 0.6801 1.4574 0.1476
C -0.3536 -2.1240 -0.4709
H -0.3223 5.3066 1.4783
H 0.2712 2.3119 2.0511
C -0.1051 0.1867 0.2550
H 1.3404 5.8797 1.5684
C 0.7021 5.0084 1.7048
H -0.3430 -5.0593 -2.0312
H -1.1309 -4.7645 -0.4923
N 0.0978 -3.2169 -1.1974
H 1.1264 4.1529 -0.2307
H -2.0572 -3.1333 0.4036
C 1.1459 3.8549 0.8174
C 1.0463 -2.9658 -2.2635
H -2.7857 -1.2391 1.7365
H 1.9594 -2.5264 -1.8681
H -1.7411 -3.9715 -1.9549
C -1.2225 0.0734 1.0806
H 0.6479 -2.2963 -3.0350
C -0.8351 -4.2996 -1.4308
H 2.1798 3.5862 1.0337
H 0.7396 4.7291 2.7583
H 1.3082 -3.9136 -2.7249
H 1.1816 -0.7414 -1.1402
C 0.3172 -0.8951 -0.5141

CP(C)C[C@H]1SCC[C@]2(/C=N/O)CCC[C@H]12, C12H22NOPS

Harmonic vibrations (cm^-1): 42, 46, 60, 90, 113, 129, 154, 178, 181, 196, 201, 212, 226, 239, 280, 280, 294, 310, 334, 389, 396, 432, 440, 476, 496, 600, 644, 657, 661, 692, 706, 723, 760, 776, 805, 810, 826, 845, 901, 916, 929, 940, 956, 963, 969, 972, 1006, 1016, 1038, 1058, 1065, 1089, 1104, 1111, 1136, 1159, 1191, 1207, 1236, 1256, 1265, 1270, 1291, 1295, 1310, 1312, 1321, 1326, 1330, 1338, 1350, 1368, 1373, 1403, 1441, 1452, 1467, 1470, 1476, 1478, 1482, 1486, 1493, 1500, 1524, 1698, 2986, 3010, 3020, 3022, 3034, 3036, 3043, 3058, 3060, 3067, 3072, 3088, 3090, 3091, 3100, 3106, 3108, 3114, 3118, 3124, 3139, 3844
Zero-point energy: 859.9 kJ/mol
Entropy at 298.15 K (vibrations below 60 cm^-1 counted as 60): 562.4 J/(mol K)
Rotational constants (GHz): 0.574, 0.321, 0.267

38
CP(C)C[C@H]1SCC[C@]2(/C=N/O)CCC[C@H]12
H -2.6920 3.6697 0.5170
H 0.7724 -4.3491 -2.9864
H -3.3189 1.4810 -0.1458
H -2.1880 -1.0379 -0.3457
C -0.6000 3.0561 0.5364
C 0.2758 1.1547 1.9296
C -0.1856 -1.2701 -1.0497
H 2.0548 -3.0370 -0.3550
C 0.5655 -3.2955 -2.8003
H -2.1572 3.0210 2.0505
O 3.2707 1.4013 -0.9881
H -0.4081 -0.8850 -2.0507
H -2.7603 0.8802 1.4065
H 1.3449 -0.6681 1.4450
H -0.0949 -2.9387 -3.5898
H 1.5043 -2.7401 -2.8442
H -0.5497 3.4777 -0.4706
C 1.1605 1.5838 -0.3884
H 0.7188 -0.6116 3.0885
C -1.1957 -0.6678 -0.0730
H 0.8342 -0.9565 -0.8124
H 1.3567 -4.6654 -0.2516
H 4.0949 1.2178 -0.5325
S -0.9799 -1.2840 1.6221
P -0.2637 -3.1175 -1.1669
C 0.5020 -0.3443 2.0550
H 1.0180 1.7982 -1.4482
C -2.0652 2.9050 0.9716
H -1.2473 1.1387 -1.1856
C -0.0399 1.6208 0.5055
C 1.1552 -3.6039 -0.1060
H 1.1650 1.6857 2.2739
N 2.3285 1.3443 0.0557
H -0.0138 3.7007 1.1916
H -0.5520 1.4345 2.5836
C -1.2358 0.8625 -0.1234
H 0.9013 -3.4410 0.9390
C -2.4753 1.4801 0.5429